**Calculated bond dissociation enthalpy by substituent (gas phase, 298.15 K, from a machine-learned potential, ±0.5 kcal/mol)**

substituent	molecule	product	bond dissociation enthalpy (kcal/mol)
aminomethyl	CSN1CCOC(CN)C1	CSN1C[CH]OC(CN)C1 + [H]	95.9
H	CSN1CCOCC1	CSN1C[CH]OCC1 + [H]	97.4
ethynyl	C#CC1CN(SC)CCO1	C#CC1CN(SC)C[CH]O1 + [H]	97.8
carboxy	CSN1CCOC(C(=O)O)C1	CSN1C[CH]OC(C(=O)O)C1 + [H]	98.7
methoxycarbonyl	COC(=O)C1CN(SC)CCO1	COC(=O)C1CN(SC)C[CH]O1 + [H]	99.1

substituent	molecule	product	bond dissociation enthalpy (kcal/mol)
dimethylamino	CN(C)c1cccc(NC(=O)CBr)c1	CN(C)c1[c]ccc(NC(=O)CBr)c1 + [H]	112.0
acetoxy	CC(=O)Oc1cccc(NC(=O)CBr)c1	CC(=O)Oc1[c]ccc(NC(=O)CBr)c1 + [H]	114.3
methoxycarbonyl	COC(=O)c1cccc(NC(=O)CBr)c1	COC(=O)c1[c]ccc(NC(=O)CBr)c1 + [H]	114.5
bromo	O=C(CBr)Nc1cccc(Br)c1	O=C(CBr)Nc1cc[c]c(Br)c1 + [H]	114.8
cyano	N#Cc1cccc(NC(=O)CBr)c1	N#Cc1[c]ccc(NC(=O)CBr)c1 + [H]	115.2